# Geometry and vibrations (calculated, gas phase, Å, at the energy minimum)

## C=Cc1ccc(C(N)=O)c(COc2ccc(OC)o2)c1, C15H15NO4

35
C15H15NO4
H 1.974 -2.710 -3.020
H 0.238 2.806 -2.332
C -0.681 2.307 -0.321
N -0.980 1.161 3.758
C -1.549 1.320 -0.028
C 1.484 -2.246 -2.177
O -1.298 0.482 -3.309
O 0.640 0.052 4.866
C 1.483 -1.668 0.248
C 1.797 -0.757 2.464
H -0.811 2.072 -4.543
H -0.548 -1.643 -0.441
C -0.405 -0.744 1.485
H -1.370 1.466 2.882
H -0.730 0.434 -5.240
H 0.533 -1.763 -2.359
H 3.023 -2.733 -0.850
H 0.539 0.989 -4.117
H -2.379 -1.087 0.744
C -1.138 1.126 -2.151
H -2.343 -0.570 2.442
C -0.411 2.191 -1.736
C 0.046 0.276 3.826
H 3.365 -1.607 1.279
C -0.522 1.036 -4.363
C -1.878 -0.449 1.469
H 2.432 -0.531 3.309
O -1.856 0.581 -1.142
O -2.144 0.940 1.114
C 0.450 -0.411 2.550
C 0.124 -1.374 0.362
H -0.267 3.015 0.374
C 2.311 -1.368 1.331
H -1.180 1.676 4.596
C 2.051 -2.266 -0.967

Harmonic vibrations (cm^-1): 20, 27, 44, 62, 75, 82, 111, 120, 138, 180, 205, 231, 236, 261, 271, 310, 330, 368, 404, 421, 441, 451, 483, 522, 531, 540, 594, 608, 632, 654, 665, 681, 702, 708, 720, 738, 747, 774, 802, 812, 875, 914, 938, 943, 951, 978, 996, 1009, 1016, 1018, 1030, 1075, 1107, 1116, 1118, 1167, 1189, 1196, 1212, 1238, 1248, 1257, 1278, 1302, 1314, 1328, 1340, 1384, 1398, 1414, 1448, 1462, 1478, 1501, 1516, 1517, 1537, 1605, 1642, 1658, 1662, 1679, 1684, 1742, 3030, 3088, 3101, 3144, 3157, 3158, 3173, 3179, 3185, 3212, 3239, 3271, 3284, 3555, 3705
Zero-point energy: 7.542 eV
Entropy at 298.15 K (vibrations below 60 cm^-1 counted as 60): 580.0 J/(mol K)
Rotational constants (GHz): 0.519, 0.269, 0.199

## C=Cc1ccc(C(N)=O)c(S(C)(=O)=O)c1, C10H11NO3S

26
C10H11NO3S
C 1.121 2.933 -0.001
H 1.257 -1.065 -3.149
H 2.801 -0.370 -3.418
O 0.293 1.977 -2.276
C -1.100 -1.294 1.115
O 2.965 0.636 -1.159
C 2.087 -0.106 -1.557
H 1.115 3.941 -0.411
O -1.391 2.595 -0.555
C 0.872 -1.811 -0.204
S -0.110 2.052 -0.901
C 0.936 -0.505 -0.676
C -0.128 -2.195 0.683
H 2.079 2.447 -0.161
C -2.139 -1.747 2.048
C -3.093 -0.987 2.594
H -1.800 0.745 0.887
C -1.047 0.016 0.623
C -0.043 0.401 -0.248
N 2.119 -0.721 -2.767
H 0.838 2.945 1.048
H -2.100 -2.799 2.304
H 1.619 -2.525 -0.523
H -3.184 0.069 2.385
H -0.154 -3.214 1.046
H -3.813 -1.418 3.273

Harmonic vibrations (cm^-1): 27, 60, 76, 92, 120, 138, 159, 213, 220, 235, 259, 282, 330, 343, 394, 423, 447, 464, 483, 535, 549, 551, 560, 593, 690, 695, 718, 759, 779, 792, 868, 888, 934, 940, 984, 986, 994, 1015, 1060, 1076, 1122, 1157, 1170, 1182, 1233, 1291, 1310, 1338, 1355, 1370, 1393, 1429, 1455, 1464, 1475, 1528, 1597, 1633, 1650, 1683, 1758, 3056, 3156, 3163, 3164, 3178, 3181, 3199, 3210, 3250, 3582, 3713
Zero-point energy: 5.404 eV
Entropy at 298.15 K (vibrations below 60 cm^-1 counted as 60): 505.5 J/(mol K)
Rotational constants (GHz): 0.788, 0.457, 0.324

## C=Cc1ccc(C(N)=O)cc1CCN, C11H14N2O

28
C11H14N2O
C 1.580 -1.062 -2.859
C 0.495 -1.394 2.528
C -0.350 -0.496 0.333
H -3.077 2.869 1.799
C 0.755 -0.359 -1.830
C -0.671 -1.335 1.544
H -1.364 1.220 2.267
C 0.336 0.965 -1.959
H -0.896 -2.351 1.215
C -0.778 0.837 0.197
H 1.348 -1.876 2.034
H -2.797 2.684 -0.017
N 1.586 -0.504 -4.107
C -2.531 2.401 0.993
H 0.630 1.559 -2.814
H 2.037 -1.044 -4.823
H 0.211 -2.021 3.374
H 1.518 -0.114 3.749
H -0.703 2.588 -1.035
O 2.230 -2.057 -2.597
H -1.553 -0.955 2.056
H 0.840 0.104 -4.386
H 0.753 -2.092 -0.599
C -0.415 1.549 -0.952
C -1.581 1.496 1.243
H 1.183 0.511 2.293
N 0.801 -0.059 3.038
C 0.413 -1.067 -0.683

Harmonic vibrations (cm^-1): 50, 53, 74, 97, 118, 145, 165, 218, 240, 277, 316, 331, 355, 373, 416, 434, 504, 506, 519, 562, 604, 614, 668, 699, 744, 757, 796, 855, 868, 882, 897, 939, 948, 958, 980, 1041, 1053, 1056, 1099, 1106, 1129, 1156, 1170, 1208, 1220, 1251, 1307, 1321, 1336, 1346, 1365, 1381, 1424, 1448, 1456, 1498, 1517, 1532, 1605, 1627, 1657, 1660, 1676, 1755, 2988, 3054, 3081, 3114, 3147, 3179, 3181, 3185, 3198, 3241, 3493, 3580, 3600, 3732
Zero-point energy: 6.394 eV
Entropy at 298.15 K (vibrations below 60 cm^-1 counted as 60): 489.1 J/(mol K)
Rotational constants (GHz): 1.033, 0.455, 0.340

## C=Cc1ccc([C@@H](N)C[C@@H]2CN[C@@H]3N[C@H]23)c(C(=O)O)c1C, C16H21N3O2

42
C16H21N3O2
H 0.313 1.149 -0.908
H -1.330 1.648 2.809
C -1.999 -1.596 0.264
N 0.696 0.120 3.227
H -1.657 1.944 -1.897
C 1.392 -1.852 -1.358
H -0.342 -3.650 -2.438
C 0.015 -1.998 -1.118
H -0.896 5.054 -0.224
O -2.831 -1.065 -0.425
H -1.753 3.581 1.346
H 3.231 -1.045 -0.619
H -1.809 -3.008 -1.702
C -0.337 3.281 -1.047
C 2.179 -1.190 -0.417
C 0.270 -0.812 1.013
C -1.025 1.179 1.868
C 1.631 -0.683 0.751
C -0.522 -1.477 0.066
H -3.294 -2.402 1.336
H 2.248 -0.147 1.457
H -1.026 -2.127 -2.998
C -0.840 -2.738 -2.113
H 3.636 -3.199 -3.630
H 0.274 0.559 4.035
C -0.668 3.601 1.222
C 3.245 -2.846 -2.687
H -1.115 -0.814 2.622
H 0.874 2.089 1.390
N -1.523 2.392 -0.998
H -0.225 4.099 2.084
C -0.167 2.154 1.068
C -0.220 1.958 -0.433
H -1.941 0.990 1.303
O -2.328 -2.400 1.299
H 1.372 -2.389 -3.478
C -0.342 -0.148 2.230
C 1.996 -2.381 -2.593
H 3.899 -2.896 -1.827
H 0.093 3.534 -2.004
H 1.105 -0.749 3.547
N -0.277 4.280 -0.024

Harmonic vibrations (cm^-1): 10, 32, 44, 50, 69, 90, 100, 110, 134, 160, 170, 184, 196, 210, 257, 281, 297, 318, 345, 350, 369, 376, 429, 440, 490, 507, 514, 537, 598, 605, 611, 633, 658, 676, 695, 712, 743, 780, 797, 807, 852, 858, 862, 873, 877, 905, 916, 930, 938, 945, 980, 991, 998, 1022, 1041, 1045, 1050, 1056, 1060, 1072, 1102, 1113, 1132, 1145, 1159, 1188, 1193, 1202, 1224, 1242, 1247, 1261, 1276, 1279, 1290, 1311, 1327, 1334, 1358, 1363, 1366, 1388, 1411, 1413, 1425, 1431, 1445, 1458, 1468, 1487, 1489, 1502, 1516, 1520, 1613, 1640, 1655, 1677, 1802, 3010, 3028, 3031, 3043, 3061, 3075, 3092, 3109, 3148, 3150, 3168, 3184, 3187, 3197, 3213, 3243, 3493, 3514, 3527, 3580, 3749
Zero-point energy: 9.665 eV
Entropy at 298.15 K (vibrations below 60 cm^-1 counted as 60): 608.7 J/(mol K)
Rotational constants (GHz): 0.409, 0.239, 0.215

## C=Cc1ccc([C@@H](N)C[C@@H]2CN[C@H]3N[C@@H]23)c(C(=O)O)c1C, C16H21N3O2

42
C16H21N3O2
H 1.969 3.319 0.610
H -4.278 -0.450 -0.011
C 0.945 0.830 0.467
H 0.796 3.718 -0.621
H -0.748 -0.196 2.776
C -2.404 -0.421 -0.815
C 1.670 3.102 -0.410
H -1.022 -1.903 2.995
C 1.282 -0.294 -2.054
H 1.639 0.073 2.686
C 1.513 1.069 -1.881
C -2.658 -2.234 0.632
C 2.669 1.475 -4.044
O 1.357 1.008 2.857
C -0.932 -1.122 2.232
H -1.914 1.092 0.814
H 1.230 -2.257 3.064
H 0.076 -2.449 0.902
H -1.496 -2.188 -1.064
C 0.292 -1.493 1.389
C 1.356 1.641 -0.605
H -1.937 0.023 -1.682
H -3.035 -0.907 2.307
O 0.048 2.503 1.887
H 1.526 2.913 -3.057
H 1.384 -0.729 -3.038
N -3.583 0.236 -0.285
H 3.098 0.482 -4.054
H 0.736 -2.145 -1.136
H 2.236 -2.032 1.795
C 0.900 -1.084 -0.983
H -2.099 -3.133 0.890
C 0.703 -0.541 0.283
H 2.475 3.406 -1.075
N 1.453 -1.632 2.298
H -3.712 -2.477 0.756
C 0.730 1.513 1.794
H 2.896 2.123 -4.878
C -2.286 -1.018 1.519
N -2.409 -1.865 -0.775
C 1.902 1.898 -3.036
C -2.367 0.145 0.555

Harmonic vibrations (cm^-1): 32, 41, 65, 84, 106, 111, 116, 121, 126, 170, 208, 213, 234, 246, 260, 280, 313, 345, 349, 362, 380, 412, 424, 454, 464, 498, 542, 562, 568, 612, 647, 678, 699, 712, 731, 746, 779, 800, 811, 814, 817, 854, 859, 862, 902, 912, 941, 955, 963, 977, 988, 1002, 1015, 1024, 1036, 1047, 1056, 1062, 1066, 1073, 1088, 1113, 1133, 1158, 1166, 1172, 1193, 1217, 1232, 1244, 1266, 1274, 1277, 1295, 1308, 1320, 1330, 1332, 1344, 1362, 1381, 1407, 1413, 1420, 1426, 1445, 1460, 1462, 1474, 1481, 1501, 1509, 1515, 1524, 1613, 1635, 1644, 1677, 1798, 3002, 3014, 3040, 3051, 3060, 3096, 3102, 3121, 3148, 3154, 3157, 3172, 3179, 3192, 3193, 3218, 3243, 3486, 3502, 3540, 3575
Zero-point energy: 9.694 eV
Entropy at 298.15 K (vibrations below 60 cm^-1 counted as 60): 588.0 J/(mol K)
Rotational constants (GHz): 0.423, 0.272, 0.227